Computed isomers (gas phase, 298.15 K):

**C9H15NO2 (±0.2 kcal/mol)**

isomer	ΔH relative to the lowest isomer listed (kcal/mol)
C=C(C)C/C(=N/C[C@H]1CO1)OC	4.2
C=C(C)C/C(=N\C[C@H]1CO1)OC	0.0

**C14H24N4O2 (±0.3 kcal/mol)**

isomer	ΔH relative to the lowest isomer listed (kcal/mol)
OCCc1nc(CC[C@H]2CN[C@@H]3CCOCC[C@@H]23)n[nH]1	4.0
OCCc1nc(CC[C@H]2CN[C@@H]3CCOCC[C@H]23)n[nH]1	2.6
OCCc1nc(CC[C@H]2CN[C@H]3CCOCC[C@H]23)n[nH]1	0.1
OCCc1nc(CC[C@H]2CN[C@H]3CCOCC[C@@H]23)n[nH]1	0.0

**C9H10N2S (±0.5 kcal/mol)**

isomer	ΔH relative to the lowest isomer listed (kcal/mol)
CCc1cc(-c2cccs2)[nH]n1	16.9
CSc1ccc2c(N)c[nH]c2c1	6.2
NCc1ccc2c(S)c[nH]c2c1	4.5
CSc1cc2cccc(N)c2[nH]1	1.6
NCc1cc2cccc(S)c2[nH]1	0.6
CSc1cccc2cc(N)[nH]c12	0.0

**C3H6N4O2S (±0.5 kcal/mol)**

isomer	ΔH relative to the lowest isomer listed (kcal/mol)
NS(=O)(=O)Cn1cnnc1	68.7
NC(=O)NC(=S)NC(N)=O	0.0

**C8H11NO2 (±0.2 kcal/mol)**

isomer	ΔH relative to the lowest isomer listed (kcal/mol)
CC#C/C=C\[C@H](O)NC(C)=O	0.2
CC#C/C=C/[C@H](O)NC(C)=O	0.0

**C6H11NO2 (±0.19 kcal/mol)**

isomer	ΔH relative to the lowest isomer listed (kcal/mol)
O/N=C/[C@H]1CCCCO1	0.2
O/N=C\[C@H]1CCCCO1	0.0